Computed enthalpies of isomers (gas phase, 298.15 K):

C7H11Cl (±0.008 eV):

| isomer | relative enthalpy (eV) |
| --- | --- |
| ClC[C@H]1[C@@H]2CCC[C@H]12 | 0.000 |
| ClC[C@@H]1[C@@H]2CCC[C@H]12 | 0.167 |

C9H17NO (±0.009 eV):

| isomer | relative enthalpy (eV) |
| --- | --- |
| C=C[C@H](COC)C[C@H](N)C=C | 0.000 |
| C=C[C@H](COC)C[C@@H](N)C=C | 0.002 |

C14H13NO2S (±0.012 eV):

| isomer | relative enthalpy (eV) |
| --- | --- |
| C=C[C@H](C#CC)S/C=C/c1ccc([N+](=O)[O-])cc1 | 0.000 |
| C=C[C@H](C#CC)S/C=C\c1ccc([N+](=O)[O-])cc1 | 0.024 |

C9H12F3N3O5 (±0.013 eV):

| isomer | relative enthalpy (eV) |
| --- | --- |
| CC(=O)NC(=O)N1CNC[C@H](OC(F)(F)F)[C@H]1C(=O)O | 0.000 |
| CC(=O)NC(=O)N1CNC[C@H](OC(F)(F)F)[C@@H]1C(=O)O | 0.212 |

C14H15N3O3 (±0.04 eV):

| isomer | relative enthalpy (eV) |
| --- | --- |
| CC(C)(C(=O)Oc1ccccc1C(N)=O)c1cc[nH]n1 | 0.000 |
| COC(=O)/C=C/N(Cc1ccccc1)c1ncc(O)[nH]1 | 1.066 |

C13H13FOS (±0.03 eV):

| isomer | relative enthalpy (eV) |
| --- | --- |
| C=C[C@H](S/C=C/c1ccc(F)cc1)C(C)=O | 0.000 |
| C=C[C@H](S/C=C/C(C)=O)c1ccc(F)cc1 | 0.002 |
| C[S@](=O)/C=C/C=C\C=C\c1ccc(F)cc1 | 0.857 |
| C=C[C@H](S/C=C/c1ccc(F)cc1)[C@H]1CO1 | 1.265 |

C11H10FN5O2 (±0.013 eV):

| isomer | relative enthalpy (eV) |
| --- | --- |
| NC(=O)c1ccc(/C=C/n2cnnc2F)cc1NO | 0.000 |
| NC(=O)c1ccc(/C=C\n2cnnc2F)cc1NO | 0.057 |

C12H11BN2O6S (±0.04 eV):

| isomer | relative enthalpy (eV) |
| --- | --- |
| CCOc1ccc(C(=O)OC(=O)c2cnns2)c(B(O)O)c1 | 0.000 |
| O=C(OCOc1ccccc1)c1nnsc1C(=O)CB(O)O | 0.342 |